# Geometry, computed (isolated molecules, Å, at the energy minimum)

41
C11H25BrN2SSi
H -0.1360 0.2378 -4.1092
N -0.8948 -2.3092 -1.0891
H 0.2747 2.5533 0.3237
C -0.9899 -3.6517 -1.4205
H -1.3900 0.3127 3.6679
H 2.2105 0.2243 0.5632
H -0.2755 -1.0042 4.0281
C -0.9305 -0.5901 3.2617
H -3.2317 1.4944 -1.4603
H 1.2300 1.8366 -0.9793
H -1.8519 -0.4237 0.6826
C 0.7076 1.6125 -0.0500
H 0.5641 1.6227 2.7150
C -1.0703 0.3001 0.9196
C 0.9795 0.7134 2.2671
H 0.2733 -1.1986 1.5940
C -1.7366 -1.3742 -1.8279
H 4.4915 0.5859 1.6502
H -2.0159 -3.9982 -1.4433
Br -0.3584 -4.1092 -3.3180
C 4.1692 1.4755 2.1879
N -0.3277 0.6220 -0.2915
Si -1.0485 0.3818 -1.8387
C 1.7056 1.0984 0.9842
H 1.1212 -0.1267 -2.9312
H 3.7839 1.1999 3.1664
H 1.6764 0.2884 2.9926
C -2.4645 1.5315 -2.2353
C -0.1539 -0.2734 1.9937
H 0.0548 -1.9891 -0.9695
H -1.8262 -1.6874 -2.8774
H 0.6503 1.5475 -3.2373
H 5.0228 2.1355 2.3212
H -2.9353 1.2657 -3.1839
H -1.7224 -1.3138 3.0669
H -2.1197 2.5636 -2.3143
H -0.3533 -4.2800 -0.8118
C 0.2746 0.5284 -3.1407
H -2.7474 -1.3927 -1.4097
S 2.9519 2.3914 1.2280
H -1.5619 1.1990 1.3249
SMILES: CS[C@H]1C[C@@H](C)CN([Si](C)(C)CNCBr)C1

35
C12H22S
H 1.8465 2.9164 4.8949
C 0.4197 1.3346 1.8545
C -0.1915 0.6690 -0.4338
H -0.0715 -1.7805 -1.7794
H -0.5746 -0.5229 -2.8928
H 1.3025 1.2533 4.6216
H 2.6801 1.9075 3.7027
C 1.7131 2.1414 4.1440
H 1.7473 -0.3482 -0.7160
C -0.9179 -1.1477 -2.0625
H -1.6267 -0.8807 -0.0496
C -0.6064 1.5902 0.7395
H 3.2902 1.5652 -0.1261
H -2.1798 0.3439 -1.1770
C 2.4700 1.9778 0.4617
H -1.6178 1.3779 1.0852
H -2.4075 -3.6368 -4.0194
H 1.8418 2.5695 -0.2049
H 0.7352 -1.0089 0.5670
C -2.2900 -3.3337 -1.8163
C -1.7515 -3.3208 -3.2232
H -1.6054 -3.6008 -1.0237
H -0.5833 2.6389 0.4393
H -0.7118 -3.5802 -3.3607
C 1.6800 0.8538 1.1170
H -3.3077 -3.6587 -1.6657
H -2.9341 -1.5023 -2.8517
C -1.3106 -0.2558 -0.8915
C 1.0515 -0.0812 0.0798
H 2.3360 0.3030 1.7943
H 0.1009 1.2893 -1.2847
S 0.5717 2.7864 2.9106
H 2.8828 2.6586 1.2041
C -2.0481 -2.0294 -2.5202
H 0.0668 0.5120 2.4829
SMILES: CS[C@H]1C[C@H](CCC2CC2)C[C@H]1C